Geometry and vibrations, computed (isolated molecules, Å, at the energy minimum):

C#C/N=C/C=C/C1CC1, C8H9N:

18
C#C/N=C/C=C/C1CC1 C8H9N
C -2.0469 3.3420 -0.3689
C -0.1185 0.3194 -0.0524
H 1.7822 -1.2358 -1.4283
C 1.8146 -2.0253 -0.6924
C -0.3152 -0.9601 0.3100
N -1.0017 2.4991 -0.3917
H 0.3665 -2.9798 0.6775
H 0.8515 0.6915 -0.3593
H -1.3168 -1.2543 0.6056
H -3.7042 4.8916 -0.3865
H 2.1382 -2.9870 -1.0586
H 2.3279 -0.6214 0.9421
H 2.6835 -2.3712 1.3166
C -1.1996 1.2726 -0.0497
C 2.1382 -1.6600 0.7160
H -2.1876 0.9194 0.2529
C 0.7132 -2.0128 0.3468
C -2.9253 4.1722 -0.3798

Vibrational wavenumbers, cm⁻¹: 43, 82, 87, 164, 204, 232, 307, 426, 438, 508, 519, 559, 608, 645, 792, 825, 832, 833, 921, 977, 999, 1014, 1044, 1054, 1080, 1093, 1134, 1206, 1211, 1231, 1285, 1330, 1385, 1419, 1476, 1513, 1630, 1683, 2151, 3069, 3146, 3149, 3150, 3175, 3192, 3235, 3249, 3472
Zero-point energy: 3.954 eV
Entropy at 298.15 K (vibrations below 60 cm^-1 counted as 60): 399.4 J/(mol K)
Rotational constants (GHz): 8.329, 0.550, 0.537

C#C/N=C\C=C/C1CC1, C8H9N:

18
C#C/N=C\C=C/C1CC1 C8H9N
H 0.5608 2.9179 4.4395
H -0.9692 0.4508 -2.8183
C -0.7242 -0.5873 -2.6498
H 1.1224 -1.7598 -2.2350
H -1.0572 -2.0899 -1.0864
C 0.8432 2.1659 3.7470
C 1.1575 1.3099 2.9527
C -0.4635 0.3223 0.8788
C -1.1838 -0.1304 -0.1618
H -1.0590 -1.2695 -3.4154
H 1.3455 -0.8606 0.5565
C -0.7313 -1.0658 -1.2218
H 1.1792 -0.0300 -1.6686
H -2.2093 0.2137 -0.2466
N 1.6315 0.3557 2.1345
H -0.9097 1.0274 1.5686
C 0.8958 -0.0930 1.1736
C 0.5714 -0.8773 -1.9476

Vibrational wavenumbers, cm⁻¹: 36, 73, 116, 154, 225, 294, 301, 385, 445, 532, 591, 623, 635, 734, 761, 778, 831, 843, 932, 954, 969, 994, 1014, 1058, 1091, 1118, 1128, 1152, 1207, 1226, 1258, 1374, 1394, 1452, 1474, 1516, 1611, 1672, 2141, 3142, 3146, 3146, 3151, 3178, 3186, 3233, 3246, 3468
Zero-point energy: 3.967 eV
Entropy at 298.15 K (vibrations below 60 cm^-1 counted as 60): 394.8 J/(mol K)
Rotational constants (GHz): 5.351, 0.722, 0.670

C#C/N=C\C=C\C1CC1, C8H9N:

18
C#C/N=C\C=C\C1CC1 C8H9N
C 3.2242 -0.3594 0.2840
C 1.8449 1.2355 -0.5660
H -1.1758 -1.5787 -0.6411
H -3.0562 -0.2494 1.4404
C 0.6122 0.5471 -0.2584
H -0.5788 2.0592 -1.0601
C 3.4957 -1.4078 0.8222
C -1.8938 0.4885 -0.3086
C -0.5772 1.0906 -0.5708
H 0.6907 -0.4168 0.2309
H 3.7410 -2.3262 1.2920
H -1.2481 -0.4426 1.5922
H 1.7650 2.2015 -1.0567
H -2.9835 -1.3879 -0.8014
C -2.1038 -0.3400 0.9418
H -2.7395 1.0744 -0.6344
N 3.0435 0.8266 -0.3203
C -2.0605 -1.0148 -0.3857

Vibrational wavenumbers, cm⁻¹: 32, 79, 118, 162, 180, 291, 298, 417, 427, 531, 577, 585, 617, 703, 792, 825, 834, 838, 920, 956, 958, 1010, 1019, 1054, 1082, 1094, 1134, 1190, 1212, 1230, 1292, 1333, 1411, 1419, 1476, 1513, 1622, 1680, 2143, 3136, 3146, 3147, 3150, 3171, 3192, 3236, 3250, 3470
Zero-point energy: 3.964 eV
Entropy at 298.15 K (vibrations below 60 cm^-1 counted as 60): 397.0 J/(mol K)
Rotational constants (GHz): 3.397, 0.807, 0.687

C#C/N=C/C=C\CC(=O)O, C7H7NO2:

17
C#C/N=C/C=C\CC(=O)O C7H7NO2
C -0.4923 -0.5040 1.3783
O 0.2867 0.0114 3.6088
N 1.1025 0.2744 -2.5801
H -0.5101 0.2091 -1.2851
C 0.3133 0.6505 -3.5991
H 2.4416 -0.4245 -0.5222
C 1.3863 -0.3253 -0.3078
O -1.8975 0.1803 3.1368
H -0.8670 1.2899 -5.4284
H -1.9053 0.4206 4.0720
H -0.9638 -1.4895 1.3146
C 0.9325 -0.5766 0.9297
C 0.5622 0.0775 -1.4269
C -0.6139 -0.0768 2.8190
C -0.3121 0.9910 -4.5757
H 1.6410 -0.8699 1.6927
H -1.1041 0.1617 0.7735

Vibrational wavenumbers, cm⁻¹: 19, 41, 80, 130, 140, 187, 232, 355, 372, 467, 494, 534, 538, 560, 617, 619, 650, 676, 760, 908, 956, 982, 1013, 1021, 1039, 1153, 1177, 1230, 1263, 1298, 1363, 1408, 1448, 1454, 1622, 1689, 1824, 2149, 3035, 3089, 3119, 3184, 3201, 3470, 3771
Zero-point energy: 3.431 eV
Entropy at 298.15 K (vibrations below 60 cm^-1 counted as 60): 426.1 J/(mol K)
Rotational constants (GHz): 3.756, 0.452, 0.411

C#C/N=C\C=C/CC(=O)O, C7H7NO2:

17
C#C/N=C\C=C/CC(=O)O C7H7NO2
C -1.4432 0.6766 0.4697
O 3.6736 1.2608 -0.2451
H 1.8762 0.2166 1.3652
C -0.7741 -0.5230 0.0022
H 1.2203 1.3738 0.2387
C 0.5581 -0.6702 -0.0697
C 1.5799 0.3503 0.3203
H -0.8428 1.5256 0.7760
C -4.3997 -0.9630 -0.0643
H 4.4627 1.1127 -0.7814
H 0.9588 -1.6071 -0.4335
H -1.4137 -1.3421 -0.2992
O 3.1113 -0.6585 -1.2557
C 2.8427 0.2306 -0.4943
C -3.5547 -0.1460 0.2191
H -5.1372 -1.6826 -0.3152
N -2.7182 0.8457 0.5671

Vibrational wavenumbers, cm⁻¹: 18, 33, 56, 101, 157, 211, 265, 359, 373, 469, 502, 534, 556, 577, 628, 646, 658, 730, 767, 907, 947, 951, 960, 1018, 1027, 1147, 1173, 1231, 1268, 1299, 1382, 1417, 1449, 1455, 1614, 1685, 1825, 2141, 3037, 3115, 3160, 3180, 3196, 3468, 3772
Zero-point energy: 3.438 eV
Entropy at 298.15 K (vibrations below 60 cm^-1 counted as 60): 425.5 J/(mol K)
Rotational constants (GHz): 4.934, 0.457, 0.425

C#C/N=C/C=C/CCO, C7H9NO:

18
C#C/N=C/C=C/CCO C7H9NO
C -0.1157 0.4549 0.8448
H -0.3375 -1.4360 3.6945
C 0.2650 0.0122 2.2181
H -0.1527 1.4972 -5.8918
C 0.1832 0.6769 -1.5640
H -0.7882 1.1693 -1.6401
O -0.3795 -2.3206 1.8940
H -1.0849 0.9347 0.7338
H 1.3122 -0.2892 2.2404
H -0.5321 -2.0937 0.9734
H 0.1300 0.8355 2.9234
C 0.4634 0.8809 -3.7969
C 0.1414 1.2057 -4.9155
C -0.5975 -1.1620 2.6747
C 0.6286 0.2552 -0.2534
H 1.5999 -0.2205 -0.1971
N 0.9184 0.4742 -2.6006
H -1.6540 -0.8747 2.6623

Vibrational wavenumbers, cm⁻¹: 45, 74, 96, 135, 195, 222, 263, 310, 362, 405, 457, 486, 537, 550, 616, 619, 826, 879, 925, 982, 1004, 1018, 1024, 1092, 1128, 1186, 1212, 1224, 1300, 1323, 1354, 1384, 1390, 1427, 1480, 1519, 1633, 1693, 2151, 3009, 3041, 3071, 3101, 3114, 3131, 3180, 3470, 3818
Zero-point energy: 3.934 eV
Entropy at 298.15 K (vibrations below 60 cm^-1 counted as 60): 413.7 J/(mol K)
Rotational constants (GHz): 5.698, 0.523, 0.500